**Calculated effects of one substituent (gas phase, 298.15 K, ±2 kJ/mol)**

**Bond dissociation enthalpy**

substituent: molecule, product, bond dissociation enthalpy (kJ/mol)
- bromo: C=CCCO[SiH2]Br, C=CCC[O] + [SiH2]Br, 487.2
- dimethylamino: C=CCCO[SiH2]N(C)C, C=CCC[O] + CN(C)[SiH2], 490.2
- methyl: C=CCCO[SiH2]C, C=CCC[O] + C[SiH2], 484.5
- chloromethyl: C=CCCO[SiH2]CCl, C=CCC[O] + [SiH2]CCl, 483.5
- cyanomethyl: C=CCCO[SiH2]CC#N, C=CCC[O] + N#CC[SiH2], 490.9
- H: C=CCCO[SiH3], C=CCC[O] + [SiH3], 469.4

substituent: molecule, product, bond dissociation enthalpy (kJ/mol)
- isopropenyl: C=C(C)Cc1cccc(CCO)c1, C=C(C)Cc1cc[c]c(CCO)c1 + [H], 472.1
- H: Cc1cccc(CCO)c1, Cc1cc[c]c(CCO)c1 + [H], 472.2
- carboxymethyl: O=C(O)CCc1cccc(CCO)c1, O=C(O)CCc1cc[c]c(CCO)c1 + [H], 467.4
- ethynyl: C#CCc1cccc(CCO)c1, C#CCc1cc[c]c(CCO)c1 + [H], 472.5
- fluoro: OCCc1cccc(CF)c1, OCCc1[c]ccc(CF)c1 + [H], 472.9
- 4-aminophenyl: Nc1ccc(Cc2cccc(CCO)c2)cc1, Nc1ccc(Cc2cc[c]c(CCO)c2)cc1 + [H], 471.9
- hydroxy: OCCc1cccc(CO)c1, OCCc1[c]ccc(CO)c1 + [H], 472.6
- amino: NCc1cccc(CCO)c1, NCc1cc[c]c(CCO)c1 + [H], 471.6
- 2-thienyl: OCCc1cccc(Cc2cccs2)c1, OCCc1[c]ccc(Cc2cccs2)c1 + [H], 472.2

**Deprotonation enthalpy**

substituent: molecule, product, deprotonation enthalpy (kJ/mol)
- cyano: N#CCS(=O)(=O)NCCc1ccccc1, N#CCS(=O)(=O)[N-]CCc1ccccc1, 1400.6
- formyl: O=CCS(=O)(=O)NCCc1ccccc1, O=CCS(=O)(=O)[N-]CCc1ccccc1, 1407.8
- chloro: O=S(=O)(CCl)NCCc1ccccc1, O=S(=O)(CCl)[N-]CCc1ccccc1, 1416.8
- ethyl: CCCS(=O)(=O)NCCc1ccccc1, CCCS(=O)(=O)[N-]CCc1ccccc1, 1448.0
- mercapto: O=S(=O)(CS)NCCc1ccccc1, O=S(=O)(CS)[N-]CCc1ccccc1, 1424.3
- methoxycarbonyl: COC(=O)CS(=O)(=O)NCCc1ccccc1, COC(=O)CS(=O)(=O)[N-]CCc1ccccc1, 1423.8
- methyl: CCS(=O)(=O)NCCc1ccccc1, CCS(=O)(=O)[N-]CCc1ccccc1, 1444.7
- ethynyl: C#CCS(=O)(=O)NCCc1ccccc1, C#CCS(=O)(=O)[N-]CCc1ccccc1, 1429.8
- bromo: O=S(=O)(CBr)NCCc1ccccc1, O=S(=O)(CBr)[N-]CCc1ccccc1, 1414.2
- methylsulfonyl: CS(=O)(=O)CS(=O)(=O)NCCc1ccccc1, CS(=O)(=O)CS(=O)(=O)[N-]CCc1ccccc1, 1390.3
- amino: NCS(=O)(=O)NCCc1ccccc1, NCS(=O)(=O)[N-]CCc1ccccc1, 1431.7
- acetyl: CC(=O)CS(=O)(=O)NCCc1ccccc1, CC(=O)CS(=O)(=O)[N-]CCc1ccccc1, 1416.5
- tert-butyl: CC(C)(C)CS(=O)(=O)NCCc1ccccc1, CC(C)(C)CS(=O)(=O)[N-]CCc1ccccc1, 1439.6
- hydroxymethyl: O=S(=O)(CCO)NCCc1ccccc1, O=S(=O)(CCO)[N-]CCc1ccccc1, 1416.4
- acetoxy: CC(=O)OCS(=O)(=O)NCCc1ccccc1, CC(=O)OCS(=O)(=O)[N-]CCc1ccccc1, 1421.4
- carboxy: O=C(O)CS(=O)(=O)NCCc1ccccc1, O=C(O)CS(=O)(=O)[N-]CCc1ccccc1, 1412.3
- isopropyl: CC(C)CS(=O)(=O)NCCc1ccccc1, CC(C)CS(=O)(=O)[N-]CCc1ccccc1, 1441.7
- methoxy: COCS(=O)(=O)NCCc1ccccc1, COCS(=O)(=O)[N-]CCc1ccccc1, 1435.7
- dimethylamino: CN(C)CS(=O)(=O)NCCc1ccccc1, CN(C)CS(=O)(=O)[N-]CCc1ccccc1, 1436.7
- vinyl: C=CCS(=O)(=O)NCCc1ccccc1, C=CCS(=O)(=O)[N-]CCc1ccccc1, 1438.2